Calculated isomers (gas phase, 298.15 K, from a machine-learned potential, ±1.9 kJ/mol):

**C5H5ClO**

| isomer | relative enthalpy (kJ/mol) |
| --- | --- |
| C#C[C@@H]1O[C@@H]1CCl | 174 |
| O=C/C=C/C=C\Cl | 0 |

**C10H21N2P**

| isomer | relative enthalpy (kJ/mol) |
| --- | --- |
| CP(C)[C@H]1CC[C@@H]2NCN[C@@H]2CC1 | 19 |
| CP(C)[C@@H]1CN[C@@H]2CCCN[C@@]21C | 0 |